# Exchange of bromine for amino with N by substituent (calculated, gas phase, 298.15 K, from a machine-learned potential, ±0.03 eV)

substituent	molecule	product	reaction enthalpy (eV)
dimethylamino	CC(=O)NC(Br)CN(C)C	CC(=O)NC(N)CN(C)C + Br	-0.014
hydroxymethyl	CC(=O)NC(Br)CCO	CC(=O)NC(N)CCO + Br	0.030
methylsulfonyl	CC(=O)NC(Br)CS(C)(=O)=O	CC(=O)NC(N)CS(C)(=O)=O + Br	0.033
trimethylsilyl	CC(=O)NC(Br)C[Si](C)(C)C	CC(=O)NC(N)C[Si](C)(C)C + Br	0.073
H	CC(=O)NC(C)Br	CC(=O)NC(C)N + Br	0.114
methyl	CCC(Br)NC(C)=O	CCC(N)NC(C)=O + Br	0.123